**Reaction enthalpies from bond strengths, computed (gas phase, 298.15 K, bond dissociation enthalpies in kJ/mol, from a machine-learned potential, ±2 kJ/mol)**

COC(=O)c1ncccc1C(C)C + O (water) -> COC(=O)c1ncccc1C(C)O + C (methane): ΔH 24 kJ/mol
  broken: C-C in COC(=O)c1ncccc1C(C)C 321, O-H in O (water) 496
  formed: C-O in COC(=O)c1ncccc1C(C)O 355, C-H in C (methane) 438

COC(=O)c1ncccc1C(N)=O + ClCl (chlorine) -> COC(=O)c1ncc(Cl)cc1C(N)=O + Cl (hydrogen chloride): ΔH -117 kJ/mol
  broken: C-H in COC(=O)c1ncccc1C(N)=O 475, Cl-Cl in ClCl (chlorine) 242
  formed: C-Cl in COC(=O)c1ncc(Cl)cc1C(N)=O 403, H-Cl in Cl (hydrogen chloride) 431